Calculated proton affinities (gas phase, 298.15 K, from a machine-learned potential, ±2 kJ/mol)

CC(=O)CC(NB(O)O)C(=O)O

| ion formed | atom | proton affinity (kJ/mol) |
| --- | --- | --- |
| CC(=O)CC([NH2+]B(O)O)C(=O)O | N | 911.4 |
| CC(=[OH+])CC(NB(O)O)C(=O)O | O | 873.1 |
| CC(=O)CC(NB(O)O)C(O)=[OH+] | O | 832.9 |

CN(C)CC#N

| ion formed | atom | proton affinity (kJ/mol) |
| --- | --- | --- |
| C[NH+](C)CC#N | N | 884.6 |
| CN(C)CC#[NH+] | N | 793.7 |